Conformers, computed (gas phase, atoms numbered as in the SMILES, hydrogens last, from a machine-learned potential, ±0.004 eV)

C1CSCO[C@@H]2CCCN[C@@H]2C1

conformer,shape,energy above the lowest (eV)
1,O5 on C6 equatorial; C12 on C11 axial,0.000
2,O5 on C6 axial; C12 on C11 equatorial,0.105
3,differs in other angles,0.166
4,differs in other angles,0.182
5,differs in other angles,0.188

CC(C)[C@@H](Cc1ccc(Cl)cc1)C(=O)O

conformer,shape,energy above the lowest (eV)
1,C1-C2-C4-C5 -178°; C2-C4-C5-C6 178°; C4-C5-C6-C7 -98°; C2-C4-C13-O14 -64°; C4-C13-O15-H30 179°,0.000
2,C1-C2-C4-C5 59°; C2-C4-C5-C6 176°; C4-C5-C6-C7 73°; C2-C4-C13-O14 114°; C4-C13-O15-H30 -180°,0.041
3,C1-C2-C4-C5 173°; C2-C4-C5-C6 -60°; C4-C5-C6-C7 107°; C2-C4-C13-O14 -83°; C4-C13-O15-H30 -179°,0.044
4,C1-C2-C4-C5 70°; C2-C4-C5-C6 -170°; C4-C5-C6-C7 73°; C2-C4-C13-O14 81°; C4-C13-O15-H30 178°,0.087
5,C1-C2-C4-C5 -48°; C2-C4-C5-C6 -66°; C4-C5-C6-C7 118°; C2-C4-C13-O14 -102°; C4-C13-O15-H30 -178°,0.094

COCC(=O)Nc1nnnc2ncnc(N)c12

conformer,shape,energy above the lowest (eV)
1,C1-O2-C3-C4 178°; O2-C3-C4-O5 -174°; C3-C4-N6-C7 -160°; C4-N6-C7-N8 119°; N14-C15-N16-H25 -147°; hydrogen bond N6-H···O2 2.04 Å; hydrogen bond N16-H···O5 1.80 Å,0.000
2,C1-O2-C3-C4 177°; O2-C3-C4-O5 -175°; C3-C4-N6-C7 -160°; C4-N6-C7-N8 122°; N14-C15-N16-H25 -10°,0.010
3,C1-O2-C3-C4 -86°; O2-C3-C4-O5 170°; C3-C4-N6-C7 -159°; C4-N6-C7-N8 119°; N14-C15-N16-H25 -8°; hydrogen bond N16-H···O5 1.81 Å,0.027
4,C1-O2-C3-C4 -84°; O2-C3-C4-O5 168°; C3-C4-N6-C7 -157°; C4-N6-C7-N8 122°; N14-C15-N16-H25 -169°,0.058
5,C1-O2-C3-C4 -159°; O2-C3-C4-O5 -139°; C3-C4-N6-C7 28°; C4-N6-C7-N8 23°; N14-C15-N16-H25 -155°,0.115

O=S(=O)(Nc1ncns1)[C@@]12CCO[C@@H]1NC[C@@H](C(F)(F)F)[C@H]2S

conformer,shape,energy above the lowest (eV)
1,O1-S2-N4-C5 42°; S2-N4-C5-N6 5°; O1-S2-C10-C11 -27°; C16-C17-C18-F19 55°; C17-C22-S23-H36 76°,0.000
2,O1-S2-N4-C5 168°; S2-N4-C5-N6 4°; O1-S2-C10-C11 -164°; C16-C17-C18-F19 57°; C17-C22-S23-H36 -79°,0.069
3,O1-S2-N4-C5 150°; S2-N4-C5-N6 47°; O1-S2-C10-C11 73°; C16-C17-C18-F19 -64°; C17-C22-S23-H36 -111°,0.176

O=S(=O)(Nc1ncns1)[C@@]12CCO[C@@H]1NC[C@H](C(F)(F)F)[C@@H]2S

conformer,shape,energy above the lowest (eV)
1,O1-S2-N4-C5 153°; S2-N4-C5-N6 161°; O1-S2-C10-C11 -67°; C16-C17-C18-F19 -170°; C17-C22-S23-H36 -63°; S2 on C10 axial; C11 on C10 equatorial; O13 on C14 axial; C18 on C17 equatorial; S23 on C22 axial,0.000
2,O1-S2-N4-C5 22°; S2-N4-C5-N6 162°; O1-S2-C10-C11 66°; C16-C17-C18-F19 73°; C17-C22-S23-H36 87°; S2 on C10 axial; C11 on C10 equatorial; O13 on C14 axial; C18 on C17 equatorial; S23 on C22 axial,0.023
3,O1-S2-N4-C5 143°; S2-N4-C5-N6 39°; O1-S2-C10-C11 167°; C16-C17-C18-F19 -46°; C17-C22-S23-H36 -65°; S2 on C10 axial; C11 on C10 equatorial; O13 on C14 axial; C18 on C17 equatorial; S23 on C22 axial,0.215
4,O1-S2-N4-C5 -142°; S2-N4-C5-N6 -48°; O1-S2-C10-C11 176°; C16-C17-C18-F19 -45°; C17-C22-S23-H36 -63°; S2 on C10 axial; C11 on C10 equatorial; O13 on C14 axial; C18 on C17 equatorial; S23 on C22 axial,0.255

CCC(=O)C(=O)Cc1ccc(OC)cc1

conformer,shape,energy above the lowest (eV)
1,C1-C2-C3-O4 -3°; C2-C3-C5-O6 22°; C3-C5-C7-C8 72°; C5-C7-C8-C9 78°; C10-C11-O12-C13 180°,0.000
2,C1-C2-C3-O4 0°; C2-C3-C5-O6 18°; C3-C5-C7-C8 76°; C5-C7-C8-C9 -99°; C10-C11-O12-C13 179°,0.001
3,C1-C2-C3-O4 -2°; C2-C3-C5-O6 15°; C3-C5-C7-C8 76°; C5-C7-C8-C9 83°; C10-C11-O12-C13 0°,0.001
4,C1-C2-C3-O4 -112°; C2-C3-C5-O6 31°; C3-C5-C7-C8 72°; C5-C7-C8-C9 -97°; C10-C11-O12-C13 -179°,0.014
5,C1-C2-C3-O4 92°; C2-C3-C5-O6 9°; C3-C5-C7-C8 79°; C5-C7-C8-C9 81°; C10-C11-O12-C13 -1°,0.048